Electron affinities of radicals (calculated, isolated molecules, 298.15 K, machine-learned potential, ±0.02 eV)

radical,anion,electron affinity (eV)
[O]CCC1C2CCCC12,[O-]CCC1C2CCCC12,1.855